## Bond strengths (calculated, isolated molecules, 298.15 K, ±1.8 kJ/mol)

### NC=CC=CCF

bond	radicals formed	bond dissociation enthalpy (kJ/mol)
C-C	[CH]=CN + [CH]=CCF	499
C-H	NC=CC=[C]CF + hydrogen atom, [H]	464
C-H	N[C]=CC=CCF + hydrogen atom, [H]	451
C-H	NC=[C]C=CCF + hydrogen atom, [H]	443
C-N	amino radical, [NH2] + [CH]=CC=CCF	435
C-C	[CH]=CC=CN + [CH2]F	433
C-H	NC=C[C]=CCF + hydrogen atom, [H]	417
C-F	[CH2]C=CC=CN + fluorine atom, [F]	382
N-H	[NH]C=CC=CCF + hydrogen atom, [H]	345
C-H	NC=CC=C[CH]F + hydrogen atom, [H]	331

### CC(=O)OCNCF

bond	radicals formed	bond dissociation enthalpy (kJ/mol)
C-F	[CH2]NCOC(C)=O + fluorine atom, [F]	470
N-H	CC(=O)OC[N]CF + hydrogen atom, [H]	437
C-O	acetyl radical, C[C]=O + [O]CNCF	426
C-H	[CH2]C(=O)OCNCF + hydrogen atom, [H]	420
C-H	CC(=O)OCN[CH]F + hydrogen atom, [H]	416
C-H	CC(=O)O[CH]NCF + hydrogen atom, [H]	414
C-N	CC(=O)OC[NH] + [CH2]F	399
C-C	methyl radical, [CH3] + O=[C]OCNCF	397
C-N	[CH2]OC(C)=O + [NH]CF	379
C-O	CC([O])=O + [CH2]NCF	369

### C=CCOC(=O)CC

bond	radicals formed	bond dissociation enthalpy (kJ/mol)
C-H	[CH]=CCOC(=O)CC + hydrogen atom, [H]	466
C-H	C=[C]COC(=O)CC + hydrogen atom, [H]	458
C-H	[CH2]CC(=O)OCC=C + hydrogen atom, [H]	426
C-O	C=CC[O] + CC[C]=O	418
C-C	vinyl radical, [CH]=C + [CH2]OC(=O)CC	415
C-H	C=CCOC(=O)[CH]C + hydrogen atom, [H]	392
C-C	C=CCO[C]=O + ethyl radical, [CH2]C	390
C-C	[CH2]C(=O)OCC=C + methyl radical, [CH3]	362
C-H	C=C[CH]OC(=O)CC + hydrogen atom, [H]	347
C-O	allyl radical, [CH2]C=C + CCC([O])=O	309

### C#CC1CC(=O)N1

bond	radicals formed	bond dissociation enthalpy (kJ/mol)
C-H	[C]#CC1CC(=O)N1 + hydrogen atom, [H]	559
C-C	[C]#C + O=C1C[CH]N1	510
N-H	C#CC1CC(=O)[N]1 + hydrogen atom, [H]	460
C-H	C#CC1[CH]C(=O)N1 + hydrogen atom, [H]	426
C-H	C#C[C]1CC(=O)N1 + hydrogen atom, [H]	362

### NCC(S)C(=O)O

bond	radicals formed	bond dissociation enthalpy (kJ/mol)
C-O	NCC(S)[C]=O + hydroxyl radical, [OH]	458
O-H	NCC(S)C([O])=O + hydrogen atom, [H]	448
N-H	[NH]CC(S)C(=O)O + hydrogen atom, [H]	423
C-H	N[CH]C(S)C(=O)O + hydrogen atom, [H]	376
S-H	NCC([S])C(=O)O + hydrogen atom, [H]	367
C-N	amino radical, [NH2] + [CH2]C(S)C(=O)O	363
C-C	NC[CH]S + O=[C]O	355
C-H	NC[C](S)C(=O)O + hydrogen atom, [H]	354
C-S	NC[CH]C(=O)O + sulfanyl radical, [SH]	287
C-C	[CH2]N + O=C(O)[CH]S	286

### CC(=O)COCBr

bond	radicals formed	bond dissociation enthalpy (kJ/mol)
C-H	CC(=O)CO[CH]Br + hydrogen atom, [H]	408
C-H	[CH2]C(=O)COCBr + hydrogen atom, [H]	401
C-H	CC(=O)[CH]OCBr + hydrogen atom, [H]	365
C-O	CC(=O)C[O] + [CH2]Br	359
C-C	methyl radical, [CH3] + O=[C]COCBr	355
C-C	acetyl radical, C[C]=O + [CH2]OCBr	336
C-O	[CH2]C(C)=O + [O]CBr	328
C-Br	[CH2]OCC(C)=O + bromine atom, [Br]	290

### COCO[SiH3]

bond	radicals formed	bond dissociation enthalpy (kJ/mol)
O-Si	COC[O] + [SiH3]	467
C-O	[CH2]OC + [O][SiH3]	416
C-H	[CH2]OCO[SiH3] + hydrogen atom, [H]	408
C-H	CO[CH]O[SiH3] + hydrogen atom, [H]	407
Si-H	COCO[SiH2] + hydrogen atom, [H]	390
C-O	methoxy radical, C[O] + [CH2]O[SiH3]	375
C-O	methyl radical, [CH3] + [O]CO[SiH3]	345

### NCCC#CCC(N)=O

bond	radicals formed	bond dissociation enthalpy (kJ/mol)
C-C	[CH2]CN + [C]#CCC(N)=O	536
C-C	[C]#CCCN + [CH2]C(N)=O	516
N-H	[NH]C(=O)CC#CCCN + hydrogen atom, [H]	482
C-N	NCCC#CC[C]=O + amino radical, [NH2]	428
N-H	[NH]CCC#CCC(N)=O + hydrogen atom, [H]	420
C-H	N[CH]CC#CCC(N)=O + hydrogen atom, [H]	392
C-H	NC[CH]C#CCC(N)=O + hydrogen atom, [H]	373
C-N	amino radical, [NH2] + [CH2]CC#CCC(N)=O	372
C-H	NCCC#C[CH]C(N)=O + hydrogen atom, [H]	360
C-C	[CH2]C#CCCN + N[C]=O	328
C-C	[CH2]N + [CH2]C#CCC(N)=O	309